## Effects of one substituent, calculated (gas phase, 298.15 K, ±2 kJ/mol)

### Bond dissociation enthalpy

{"substituent": "trifluoromethyl", "molecule": "CN(C)c1ncc(C(F)(F)F)cn1", "product": "CN(C)c1n[c]c(C(F)(F)F)cn1 + [H]", "bond_dissociation_enthalpy_kj_per_mol": 444}
{"substituent": "carbamoyl", "molecule": "CN(C)c1ncc(C(N)=O)cn1", "product": "CN(C)c1n[c]c(C(N)=O)cn1 + [H]", "bond_dissociation_enthalpy_kj_per_mol": 452}
{"substituent": "amino", "molecule": "CN(C)c1ncc(N)cn1", "product": "CN(C)c1n[c]c(N)cn1 + [H]", "bond_dissociation_enthalpy_kj_per_mol": 440}
{"substituent": "nitro", "molecule": "CN(C)c1ncc([N+](=O)[O-])cn1", "product": "CN(C)c1n[c]c([N+](=O)[O-])cn1 + [H]", "bond_dissociation_enthalpy_kj_per_mol": 451}
{"substituent": "tert-butyl", "molecule": "CN(C)c1ncc(C(C)(C)C)cn1", "product": "CN(C)c1n[c]c(C(C)(C)C)cn1 + [H]", "bond_dissociation_enthalpy_kj_per_mol": 437}

{"substituent": "carbamoyl", "molecule": "CS(=O)(=O)COC(=O)c1cccc(C(N)=O)c1", "product": "CS(=O)(=O)COC(=O)c1[c]ccc(C(N)=O)c1 + [H]", "bond_dissociation_enthalpy_kj_per_mol": 480}
{"substituent": "methylsulfonyl", "molecule": "CS(=O)(=O)COC(=O)c1cccc(S(C)(=O)=O)c1", "product": "CS(=O)(=O)COC(=O)c1[c]ccc(S(C)(=O)=O)c1 + [H]", "bond_dissociation_enthalpy_kj_per_mol": 480}
{"substituent": "methyl", "molecule": "Cc1cccc(C(=O)OCS(C)(=O)=O)c1", "product": "Cc1cc[c]c(C(=O)OCS(C)(=O)=O)c1 + [H]", "bond_dissociation_enthalpy_kj_per_mol": 479}
{"substituent": "acetamido", "molecule": "CC(=O)Nc1cccc(C(=O)OCS(C)(=O)=O)c1", "product": "CC(=O)Nc1cc[c]c(C(=O)OCS(C)(=O)=O)c1 + [H]", "bond_dissociation_enthalpy_kj_per_mol": 481}
{"substituent": "carboxy", "molecule": "CS(=O)(=O)COC(=O)c1cccc(C(=O)O)c1", "product": "CS(=O)(=O)COC(=O)c1[c]ccc(C(=O)O)c1 + [H]", "bond_dissociation_enthalpy_kj_per_mol": 479}

### Proton affinity

{"substituent": "methylthio", "molecule": "CSc1cccc(CN)n1", "product": "CSc1cccc(CN)[nH+]1", "proton_affinity_kj_per_mol": 981}
{"substituent": "hydroxy", "molecule": "NCc1cccc(O)n1", "product": "NCc1cccc(O)[nH+]1", "proton_affinity_kj_per_mol": 959}
{"substituent": "tert-butyl", "molecule": "CC(C)(C)c1cccc(CN)n1", "product": "CC(C)(C)c1cccc(CN)[nH+]1", "proton_affinity_kj_per_mol": 1001}
{"substituent": "methylsulfonyl", "molecule": "CS(=O)(=O)c1cccc(CN)n1", "product": "CS(=O)(=O)c1cccc(CN)[nH+]1", "proton_affinity_kj_per_mol": 944}
{"substituent": "chloro", "molecule": "NCc1cccc(Cl)n1", "product": "NCc1cccc(Cl)[nH+]1", "proton_affinity_kj_per_mol": 952}